**Tautomers (computed, gas phase, 298.15 K, machine-learned potential, ±3 kJ/mol)**

tautomer A,tautomer B,ΔH (A to B) (kJ/mol),ΔG (A to B) (kJ/mol)
COC(=O)N1CCC(C(C)(C)C)CC1=O,COC(=O)N1CCC(C(C)(C)C)C=C1O,44,47
COC(=O)N1CCC(C(F)(F)F)CC1=O,COC(=O)N1CCC(C(F)(F)F)C=C1O,42,45
COC(=O)N1CCC(C)CC1=O,COC(=O)N1CCC(C)C=C1O,48,51
COC(=O)N1CCC(C2CC2)CC1=O,COC(=O)N1CCC(C2CC2)C=C1O,47,50